# Conformers, calculated (gas phase, atoms numbered as in the SMILES, hydrogens last, from a machine-learned potential, ±0.4 kJ/mol)

## Nc1c(F)ccc(Br)c1NC(=O)c1ccn[nH]1

conformer: shape | energy above the lowest (kJ/mol)
1: H18-N1-C2-C3 -11°; C7-C9-N10-C11 132°; C9-N10-C11-O12 7°; N10-C11-C13-C14 -2°; hydrogen bond N1-H···O12 1.91 Å | 0.00
2: H18-N1-C2-C3 -137°; C7-C9-N10-C11 132°; C9-N10-C11-O12 4°; N10-C11-C13-C14 156°; hydrogen bond N1-H···O12 1.93 Å | 16.30
3: H18-N1-C2-C3 141°; C7-C9-N10-C11 -128°; C9-N10-C11-O12 -16°; N10-C11-C13-C14 151°; hydrogen bond N1-H···O12 1.92 Å | 18.04

## FC(F)(F)N1CC[C@@H](C2CC2)C1

1: F1-C2-N5-C6 179°; C7-C8-C9-C10 -157° | 0.00
2: F1-C2-N5-C6 -174°; C7-C8-C9-C10 44° | 2.15
3: F1-C2-N5-C6 -178°; C7-C8-C9-C10 155° | 3.15
4: F1-C2-N5-C6 -61°; C7-C8-C9-C10 -36° | 3.28
5: F1-C2-N5-C6 179°; C7-C8-C9-C10 -35° | 8.26

## C=C/C=C(/C)C(=O)SC

1: C1-C2-C3-C4 -180°; C3-C4-C6-O7 -4°; C4-C6-S8-C9 180° | 0.00
2: C1-C2-C3-C4 179°; C3-C4-C6-O7 126°; C4-C6-S8-C9 -177° | 5.42
3: C1-C2-C3-C4 -41°; C3-C4-C6-O7 111°; C4-C6-S8-C9 -178° | 18.00
4: C1-C2-C3-C4 45°; C3-C4-C6-O7 59°; C4-C6-S8-C9 -179° | 24.33

## C=C/C=C(\C)C(=O)SC

1: C1-C2-C3-C4 179°; C3-C4-C6-O7 170°; C4-C6-S8-C9 178° | 0.00
2: C1-C2-C3-C4 179°; C3-C4-C6-O7 -1°; C4-C6-S8-C9 180° | 1.23
3: C1-C2-C3-C4 37°; C3-C4-C6-O7 177°; C4-C6-S8-C9 179° | 13.92
4: C1-C2-C3-C4 39°; C3-C4-C6-O7 -2°; C4-C6-S8-C9 -178° | 14.86

## CNc1c[nH]c(C(F)(F)F)c1O

1: C1-N2-C3-C4 20°; N5-C6-C7-F8 62°; C6-C11-O12-H19 -1° | 0.00
2: C1-N2-C3-C4 72°; N5-C6-C7-F8 134°; C6-C11-O12-H19 175° | 2.86
3: C1-N2-C3-C4 14°; N5-C6-C7-F8 110°; C6-C11-O12-H19 -163° | 3.93

## O=C(Nc1ccccc1)Nc1nnco1

1: O1-C2-N3-C4 1°; C2-N3-C4-C5 -1°; O1-C2-N10-C11 -180°; C2-N10-C11-N12 0°; hydrogen bond N3-H···N12 1.93 Å | 0.00
2: O1-C2-N3-C4 0°; C2-N3-C4-C5 0°; O1-C2-N10-C11 180°; C2-N10-C11-N12 180° | 24.07